Reaction enthalpies from bond strengths, computed (isolated molecules, 298.15 K, bond dissociation enthalpies in kJ/mol, machine-learned potential, ±3 kJ/mol)

COP(=O)(OC)OCc1ccc(F)cc1 + chlorine, ClCl → hydrogen chloride, Cl + COP(=O)(OC)OC(Cl)c1ccc(F)cc1
Broken: H-C in COP(=O)(OC)OCc1ccc(F)cc1 366.1, Cl-Cl in chlorine, ClCl 242.0
Formed: H-Cl in hydrogen chloride, Cl 431.1, C-Cl in COP(=O)(OC)OC(Cl)c1ccc(F)cc1 298.4
ΔH = 608.1 - 729.5 = -121.4 kJ/mol